Bond dissociation enthalpies, computed (gas phase, 298.15 K, some bonds left out, from a machine-learned potential, ±2 kJ/mol)

CC(=O)CC(C)=COC(F)(F)F

bond  radicals formed                   bond dissociation enthalpy (kJ/mol)
C-C   C[C]=O + [CH2]C(C)=COC(F)(F)F     291
C-O   CC(=O)CC(C)=C[O] + F[C](F)F       313
C-H   CC(=O)[CH]C(C)=COC(F)(F)F + [H]   341
C-C   [CH3] + CC(=COC(F)(F)F)C[C]=O     355
C-H   [CH2]C(=COC(F)(F)F)CC(C)=O + [H]  372
C-H   [CH2]C(=O)CC(C)=COC(F)(F)F + [H]  402
C-C   [CH2]C(C)=O + C[C]=COC(F)(F)F     403
C-C   CC(=O)C[C]=COC(F)(F)F + [CH3]     438
C-O   [CH]=C(C)CC(C)=O + [O]C(F)(F)F    464
C-H   CC(=O)CC(C)=[C]OC(F)(F)F + [H]    472
C-F   CC(=O)CC(C)=CO[C](F)F + [F]       535

CC(=O)CC(C)=CS(C)(=O)=O

bond  radicals formed                    bond dissociation enthalpy (kJ/mol)
C-S   CC(=O)CC(C)=C[S](=O)=O + [CH3]     307
C-C   C[C]=O + [CH2]C(C)=CS(C)(=O)=O     307
C-S   [CH]=C(C)CC(C)=O + C[S](=O)=O      352
C-C   [CH3] + CC(=CS(C)(=O)=O)C[C]=O     363
C-H   CC(=O)[CH]C(C)=CS(C)(=O)=O + [H]   365
C-H   [CH2]C(=CS(C)(=O)=O)CC(C)=O + [H]  368
C-C   [CH2]C(C)=O + C[C]=CS(C)(=O)=O     391
C-H   [CH2]C(=O)CC(C)=CS(C)(=O)=O + [H]  408
C-C   CC(=O)C[C]=CS(C)(=O)=O + [CH3]     412
C-H   [CH2]S(=O)(=O)C=C(C)CC(C)=O + [H]  443
C-H   CC(=O)CC(C)=[C]S(C)(=O)=O + [H]    465

CC(=O)CC=C(C)C(=O)O

bond  radicals formed                bond dissociation enthalpy (kJ/mol)
C-C   C[C]=O + [CH2]C=C(C)C(=O)O     275
C-H   CC(=O)[CH]C=C(C)C(=O)O + [H]   334
C-C   [CH3] + CC(=CC[C]=O)C(=O)O     357
C-H   [CH2]C(=CCC(C)=O)C(=O)O + [H]  369
C-C   [CH2]C(C)=O + [CH]=C(C)C(=O)O  399
C-H   [CH2]C(=O)CC=C(C)C(=O)O + [H]  403
C-C   C[C]=CCC(C)=O + O=[C]O         428
C-C   CC(=O)CC=[C]C(=O)O + [CH3]     430
C-O   CC(=O)CC=C(C)[C]=O + [OH]      450
O-H   CC(=O)CC=C(C)C([O])=O + [H]    455
C-H   CC(=O)C[C]=C(C)C(=O)O + [H]    455

CC(=O)CC=C(C)C(C)=O

bond  radicals formed                bond dissociation enthalpy (kJ/mol)
C-H   CC(=O)[CH]C=C(C)C(C)=O + [H]   329
C-C   CC(=O)CC=C(C)[C]=O + [CH3]     350
C-C   [CH3] + CC(=O)C(C)=CC[C]=O     357
C-H   [CH2]C(=CCC(C)=O)C(C)=O + [H]  371
C-C   C[C]=CCC(C)=O + C[C]=O         393
C-C   [CH2]C(C)=O + [CH]=C(C)C(C)=O  396
C-H   [CH2]C(=O)CC=C(C)C(C)=O + [H]  403
C-H   [CH2]C(=O)C(C)=CCC(C)=O + [H]  405
C-C   CC(=O)[C]=CCC(C)=O + [CH3]     423
C-H   CC(=O)C[C]=C(C)C(C)=O + [H]    453

CC(=O)CC=C(C)CC(C)=O

bond  radicals formed                 bond dissociation enthalpy (kJ/mol)
C-C   C[C]=O + [CH2]C=C(C)CC(C)=O     291
C-C   [CH2]C(C)=CCC(C)=O + C[C]=O     301
C-H   CC(=O)[CH]C=C(C)CC(C)=O + [H]   340
C-H   CC(=O)[CH]C(C)=CCC(C)=O + [H]   354
C-C   CC(=O)CC=C(C)C[C]=O + [CH3]     363
C-C   [CH3] + CC(=O)CC(C)=CC[C]=O     363
C-H   [CH2]C(=CCC(C)=O)CC(C)=O + [H]  376
C-C   C[C]=CCC(C)=O + [CH2]C(C)=O     398
C-C   [CH2]C(C)=O + [CH]=C(C)CC(C)=O  408
C-H   [CH2]C(=O)CC=C(C)CC(C)=O + [H]  409
C-H   [CH2]C(=O)CC(C)=CCC(C)=O + [H]  411
C-C   CC(=O)C[C]=CCC(C)=O + [CH3]     425
C-H   CC(=O)C[C]=C(C)CC(C)=O + [H]    463

CC(=O)CC=C(C)[SiH3]

bond  radicals formed                bond dissociation enthalpy (kJ/mol)
C-C   C[C]=O + [CH2]C=C(C)[SiH3]     280
C-H   CC(=O)[CH]C=C(C)[SiH3] + [H]   334
C-C   [CH3] + CC([SiH3])=CC[C]=O     354
C-H   [CH2]C([SiH3])=CCC(C)=O + [H]  365
Si-H  CC(=O)CC=C(C)[SiH2] + [H]      377
C-C   [CH2]C(C)=O + [CH]=C(C)[SiH3]  382
C-C   CC(=O)CC=[C][SiH3] + [CH3]     385
C-Si  C[C]=CCC(C)=O + [SiH3]         389
C-H   [CH2]C(=O)CC=C(C)[SiH3] + [H]  403
C-H   CC(=O)C[C]=C(C)[SiH3] + [H]    442